Isomers (calculated, gas phase, 298.15 K, machine-learned potential, ±0.3 kcal/mol)

C9H12O3

isomer: ΔH relative to the lowest isomer listed (kcal/mol)
- C=C(C)/C=C/C(=O)CCC(=O)O: 0.0
- C=CCCC(=O)/C=C/C(=O)OC: 20.3
- O=C(O)/C=C/C(=O)CC1CCC1: 14.4
- CC(=O)CCC(=O)/C=C/[C@H]1CO1: 35.9
- CC(=O)CCC=C=COC(C)=O: 28.3
- CC(=O)OCC(=O)/C=C/C1CC1: 22.1
- COC(=O)C=C=CCCC(C)=O: 27.3
- C=C(C)/C=C/C(=O)COC(C)=O: 11.0
- COC/C=C(\O)Cc1ccco1: 33.1
- C=CC/C=C/C(=O)CCC(=O)O: 7.6
- CC(=O)C/C=C/C(=O)C[C@H]1CO1: 38.6
- CC(=O)CCC=C=CCC(=O)O: 16.2

C11H13BrF4N2O4

- NC[C@](O)(Cc1nc(OC(F)(F)F)c(F)o1)C[C@H]1C[C@@H](Br)O1: 0.0
- NC[C@](O)(Cc1nc(OC(F)(F)F)c(F)o1)C[C@H]1C[C@H](Br)O1: 0.3
- NC[C@](O)(Cc1nc(OC(F)(F)F)c(F)o1)C[C@@H]1C[C@H](Br)O1: 0.4
- NC[C@](O)(Cc1nc(OC(F)(F)F)c(F)o1)C[C@@H]1C[C@@H](Br)O1: 0.0

C15H26N4O2

- C#C[C@]1(NCNN)CCC[C@@H](C(=O)N[C@@H]2CCCOC2)C1: 0.0
- C#C[C@]1(NCNN)CCC[C@@H](C(=O)N[C@H]2CCCOC2)C1: 0.3